Conformers, calculated (isolated molecules, atoms numbered as in the SMILES, hydrogens last, ±0.1 kcal/mol)

N=C(Cc1ccc(F)cc1)C1CCC1:

conformer: shape | energy above the lowest (kcal/mol)
1: N1-C2-C3-C4 -115°; C2-C3-C4-C5 63°; N1-C2-C11-C12 -16° | 0.00
2: N1-C2-C3-C4 -115°; C2-C3-C4-C5 -116°; N1-C2-C11-C12 100° | 0.45
3: N1-C2-C3-C4 125°; C2-C3-C4-C5 -69°; N1-C2-C11-C12 12° | 0.49
4: N1-C2-C3-C4 122°; C2-C3-C4-C5 111°; N1-C2-C11-C12 -91° | 0.80
5: N1-C2-C3-C4 1°; C2-C3-C4-C5 -90°; N1-C2-C11-C12 -52° | 1.00

N=C(Cc1ccc(N)cc1)c1ccc(N)cc1:

1: N1-C2-C3-C4 -1°; C2-C3-C4-C5 -92°; C6-C7-N8-H23 156°; N1-C2-C11-C12 1°; C13-C14-N15-H29 -25° | 0.00
2: N1-C2-C3-C4 0°; C2-C3-C4-C5 91°; C6-C7-N8-H23 157°; N1-C2-C11-C12 -180°; C13-C14-N15-H29 -26° | 0.07
3: N1-C2-C3-C4 -108°; C2-C3-C4-C5 38°; C6-C7-N8-H23 156°; N1-C2-C11-C12 -3°; C13-C14-N15-H29 157° | 1.00
4: N1-C2-C3-C4 108°; C2-C3-C4-C5 145°; C6-C7-N8-H23 -27°; N1-C2-C11-C12 5°; C13-C14-N15-H29 26° | 1.01
5: N1-C2-C3-C4 108°; C2-C3-C4-C5 147°; C6-C7-N8-H23 28°; N1-C2-C11-C12 -175°; C13-C14-N15-H29 -25° | 1.07

N=C(Cc1ccc([N+](=O)[O-])cc1)C(=O)O:

1: N1-C2-C3-C4 0°; C2-C3-C4-C5 88°; C6-C7-N8-O9 179°; N1-C2-C13-O14 180°; C2-C13-O15-H23 0°; hydrogen bond O15-H···N1 1.99 Å | 0.00
2: N1-C2-C3-C4 95°; C2-C3-C4-C5 86°; C6-C7-N8-O9 -178°; N1-C2-C13-O14 178°; C2-C13-O15-H23 0°; hydrogen bond O15-H···N1 1.99 Å | 0.92
3: N1-C2-C3-C4 102°; C2-C3-C4-C5 114°; C6-C7-N8-O9 179°; N1-C2-C13-O14 -2°; C2-C13-O15-H23 180° | 1.93
4: N1-C2-C3-C4 -2°; C2-C3-C4-C5 89°; C6-C7-N8-O9 179°; N1-C2-C13-O14 179°; C2-C13-O15-H23 180° | 3.08

N=C(Cc1ccccc1)C(=O)O:

1: N1-C2-C3-C4 0°; C2-C3-C4-C5 89°; N1-C2-C10-O11 180°; C2-C10-O12-H21 0°; hydrogen bond O12-H···N1 1.98 Å | 0.00
2: N1-C2-C3-C4 -95°; C2-C3-C4-C5 93°; N1-C2-C10-O11 -176°; C2-C10-O12-H21 -1°; hydrogen bond O12-H···N1 1.97 Å | 1.68
3: N1-C2-C3-C4 -2°; C2-C3-C4-C5 92°; N1-C2-C10-O11 -177°; C2-C10-O12-H21 -180° | 4.46
4: N1-C2-C3-C4 111°; C2-C3-C4-C5 107°; N1-C2-C10-O11 159°; C2-C10-O12-H21 179° | 5.84

N=C(Cc1ccccc1)C(N)=O:

1: N1-C2-C3-C4 -1°; C2-C3-C4-C5 89°; N1-C2-C10-N11 1°; C2-C10-N11-H21 -180° | 0.00
2: N1-C2-C3-C4 96°; C2-C3-C4-C5 -93°; N1-C2-C10-N11 -8°; C2-C10-N11-H21 5° | 1.40

N=C(Cc1ccccc1)Cc1ccccc1:

1: N1-C2-C3-C4 -107°; C2-C3-C4-C5 62°; N1-C2-C10-C11 10°; C2-C10-C11-C12 85° | 0.00
2: N1-C2-C3-C4 -10°; C2-C3-C4-C5 92°; N1-C2-C10-C11 105°; C2-C10-C11-C12 -57° | 0.03
3: N1-C2-C3-C4 -107°; C2-C3-C4-C5 -123°; N1-C2-C10-C11 14°; C2-C10-C11-C12 -94° | 0.08
4: N1-C2-C3-C4 119°; C2-C3-C4-C5 117°; N1-C2-C10-C11 123°; C2-C10-C11-C12 119° | 0.31
5: N1-C2-C3-C4 -116°; C2-C3-C4-C5 64°; N1-C2-C10-C11 -121°; C2-C10-C11-C12 -119° | 0.33